# Conformers, calculated (gas phase, atoms numbered as in the SMILES, hydrogens last, ±0.1 kcal/mol)

## N#C[C@@](N)(Cc1ccc(Cl)cc1)C(F)(F)F

{"conformer": "1", "shape": "C2-C3-N4-H17 -52°; C2-C3-C5-C6 -66°; C3-C5-C6-C7 85°; C2-C3-C13-F14 -175°", "energy_above_the_lowest_kcal_per_mol": 0.00}
{"conformer": "2", "shape": "C2-C3-N4-H17 -175°; C2-C3-C5-C6 -54°; C3-C5-C6-C7 -86°; C2-C3-C13-F14 62°", "energy_above_the_lowest_kcal_per_mol": 1.94}
{"conformer": "3", "shape": "C2-C3-N4-H17 -178°; C2-C3-C5-C6 -174°; C3-C5-C6-C7 83°; C2-C3-C13-F14 55°", "energy_above_the_lowest_kcal_per_mol": 1.96}
{"conformer": "4", "shape": "C2-C3-N4-H17 -52°; C2-C3-C5-C6 60°; C3-C5-C6-C7 -82°; C2-C3-C13-F14 -169°", "energy_above_the_lowest_kcal_per_mol": 2.21}
{"conformer": "5", "shape": "C2-C3-N4-H17 -60°; C2-C3-C5-C6 173°; C3-C5-C6-C7 77°; C2-C3-C13-F14 56°", "energy_above_the_lowest_kcal_per_mol": 3.98}

## COc1ncccc1N(C)[Si](C)(C)C

{"conformer": "1", "shape": "C1-O2-C3-N4 -3°; C7-C8-N9-C10 -26°; C8-N9-Si11-C12 107°", "energy_above_the_lowest_kcal_per_mol": 0.00}
{"conformer": "2", "shape": "C1-O2-C3-N4 1°; C7-C8-N9-C10 115°; C8-N9-Si11-C12 35°", "energy_above_the_lowest_kcal_per_mol": 1.04}
{"conformer": "3", "shape": "C1-O2-C3-N4 0°; C7-C8-N9-C10 -88°; C8-N9-Si11-C12 -134°", "energy_above_the_lowest_kcal_per_mol": 1.16}
{"conformer": "4", "shape": "C1-O2-C3-N4 1°; C7-C8-N9-C10 116°; C8-N9-Si11-C12 93°", "energy_above_the_lowest_kcal_per_mol": 1.57}
{"conformer": "5", "shape": "C1-O2-C3-N4 -1°; C7-C8-N9-C10 130°; C8-N9-Si11-C12 -24°", "energy_above_the_lowest_kcal_per_mol": 1.63}

## CC(=O)NC1(S[C@@H]2CN[C@H](S(C)(=O)=O)[C@@H]2NN)CCCCC1

{"conformer": "1", "shape": "C1-C2-N4-C5 -169°; C2-N4-C5-S6 77°; N4-C5-S6-C7 -82°; C5-S6-C7-C8 -147°; N9-C10-S11-C12 163°; N4 on C5 axial; S6 on C5 equatorial; hydrogen bond N16-H···O3 2.29 Å; hydrogen bond N17-H···O14 2.24 Å", "energy_above_the_lowest_kcal_per_mol": 0.00}
{"conformer": "2", "shape": "C1-C2-N4-C5 176°; C2-N4-C5-S6 -66°; N4-C5-S6-C7 -58°; C5-S6-C7-C8 -97°; N9-C10-S11-C12 179°; N4 on C5 axial; S6 on C5 equatorial; hydrogen bond N17-H···O14 2.18 Å", "energy_above_the_lowest_kcal_per_mol": 0.34}
{"conformer": "3", "shape": "C1-C2-N4-C5 -179°; C2-N4-C5-S6 87°; N4-C5-S6-C7 -56°; C5-S6-C7-C8 -152°; N9-C10-S11-C12 -47°; hydrogen bond N17-H···O14 2.13 Å", "energy_above_the_lowest_kcal_per_mol": 1.03}
{"conformer": "4", "shape": "C1-C2-N4-C5 -180°; C2-N4-C5-S6 168°; N4-C5-S6-C7 -62°; C5-S6-C7-C8 -163°; N9-C10-S11-C12 -30°; N4 on C5 axial; S6 on C5 equatorial; hydrogen bond N16-H···O13 2.20 Å", "energy_above_the_lowest_kcal_per_mol": 1.32}
{"conformer": "5", "shape": "C1-C2-N4-C5 -173°; C2-N4-C5-S6 65°; N4-C5-S6-C7 -166°; C5-S6-C7-C8 -159°; N9-C10-S11-C12 -12°; N4 on C5 axial; S6 on C5 equatorial; hydrogen bond N16-H···O13 2.24 Å", "energy_above_the_lowest_kcal_per_mol": 4.42}